Acidities (calculated, isolated molecules, 298.15 K, ±0.02 eV):

C=CCC1OC1C#N

ion formed: atom | deprotonation enthalpy (eV)
- C=CCC1O[C-]1C#N: C | 15.993

C=CCNC(=O)N[SiH3]

- C=CCNC(=O)[N-][SiH3]: N | 15.195